Acidities, computed (gas phase, 298.15 K, ±0.6 kcal/mol)

CC(=O)OCS(=O)(=O)NCC(N)=O:

| ion formed | atom | deprotonation enthalpy (kcal/mol) |
| --- | --- | --- |
| CC(=O)OCS(=O)(=O)[N-]CC(N)=O | N | 329.2 |
| CC(=O)OCS(=O)(=O)NCC([NH-])=O | N | 337.9 |
| [CH2-]C(=O)OCS(=O)(=O)NCC(N)=O | C | 346.0 |
| CC(=O)O[CH-]S(=O)(=O)NCC(N)=O | C | 353.5 |
| CC(=O)OCS(=O)(=O)N[CH-]C(N)=O | C | 355.7 |

CC(=O)OCS(=O)(=O)NCC1CC1:

| ion formed | atom | deprotonation enthalpy (kcal/mol) |
| --- | --- | --- |
| CC(=O)OCS(=O)(=O)[N-]CC1CC1 | N | 340.9 |
| [CH2-]C(=O)OCS(=O)(=O)NCC1CC1 | C | 351.5 |
| CC(=O)O[CH-]S(=O)(=O)NCC1CC1 | C | 362.7 |

CC(=O)OCS(=O)(=O)NCCN:

| ion formed | atom | deprotonation enthalpy (kcal/mol) |
| --- | --- | --- |
| CC(=O)OCS(=O)(=O)[N-]CCN | N | 339.6 |
| [CH2-]C(=O)OCS(=O)(=O)NCCN | C | 350.2 |
| CC(=O)O[CH-]S(=O)(=O)NCCN | C | 361.0 |

CC(=O)OCS(=O)(=O)NCCc1ccccc1:

| ion formed | atom | deprotonation enthalpy (kcal/mol) |
| --- | --- | --- |
| CC(=O)OCS(=O)(=O)[N-]CCc1ccccc1 | N | 339.7 |
| [CH2-]C(=O)OCS(=O)(=O)NCCc1ccccc1 | C | 347.9 |
| CC(=O)O[CH-]S(=O)(=O)NCCc1ccccc1 | C | 362.4 |

CC(=O)OCS(=O)(=O)NCCl:

| ion formed | atom | deprotonation enthalpy (kcal/mol) |
| --- | --- | --- |
| [CH2-]C(=O)OCS(=O)(=O)NCCl | C | 345.6 |
| CC(=O)O[CH-]S(=O)(=O)NCCl | C | 356.4 |

CC(=O)OCS(=O)(=O)NCO:

| ion formed | atom | deprotonation enthalpy (kcal/mol) |
| --- | --- | --- |
| CC(=O)OCS(=O)(=O)[N-]CO | N | 338.3 |
| [CH2-]C(=O)OCS(=O)(=O)NCO | C | 346.8 |
| CC(=O)OCS(=O)(=O)NC[O-] | O | 348.4 |
| CC(=O)O[CH-]S(=O)(=O)NCO | C | 358.6 |

CC(=O)OCS(=O)(=O)NCS(C)(=O)=O:

| ion formed | atom | deprotonation enthalpy (kcal/mol) |
| --- | --- | --- |
| CC(=O)OCS(=O)(=O)[N-]CS(C)(=O)=O | N | 325.0 |
| [CH2-]C(=O)OCS(=O)(=O)NCS(C)(=O)=O | C | 346.6 |
| CC(=O)OCS(=O)(=O)N[CH-]S(C)(=O)=O | C | 347.6 |
| [CH2-]S(=O)(=O)CNS(=O)(=O)COC(C)=O | C | 350.6 |
| CC(=O)O[CH-]S(=O)(=O)NCS(C)(=O)=O | C | 350.8 |

CC(=O)OCS(=O)(=O)NC[N+](=O)[O-]:

| ion formed | atom | deprotonation enthalpy (kcal/mol) |
| --- | --- | --- |
| CC(=O)OCS(=O)(=O)[N-]C[N+](=O)[O-] | N | 325.7 |
| CC(=O)OCS(=O)(=O)N[CH-][N+](=O)[O-] | C | 334.4 |
| [CH2-]C(=O)OCS(=O)(=O)NC[N+](=O)[O-] | C | 344.9 |
| CC(=O)O[CH-]S(=O)(=O)NC[N+](=O)[O-] | C | 355.1 |